## Conformers, calculated (isolated molecules, atoms numbered as in the SMILES, hydrogens last, ±0.004 eV)

### CC(C)c1cccc(/C=C\P(C)C)c1

conformer  shape                                                      energy above the lowest (eV)
1          C1-C2-C4-C5 121°; C7-C8-C9-C10 -150°; C9-C10-P11-C12 159°  0.000
2          C1-C2-C4-C5 -72°; C7-C8-C9-C10 152°; C9-C10-P11-C12 -59°   0.026
3          C1-C2-C4-C5 117°; C7-C8-C9-C10 -30°; C9-C10-P11-C12 -159°  0.036
4          C1-C2-C4-C5 61°; C7-C8-C9-C10 32°; C9-C10-P11-C12 158°     0.037

### CC(C)c1cccc(/C=C/c2ccc(F)cc2)c1

conformer  shape                                                     energy above the lowest (eV)
1          C1-C2-C4-C5 116°; C7-C8-C9-C10 0°; C9-C10-C11-C12 178°    0.000
2          C1-C2-C4-C5 114°; C7-C8-C9-C10 -13°; C9-C10-C11-C12 167°  0.001
3          C1-C2-C4-C5 116°; C7-C8-C9-C10 166°; C9-C10-C11-C12 168°  0.001
4          C1-C2-C4-C5 61°; C7-C8-C9-C10 1°; C9-C10-C11-C12 1°       0.001
5          C1-C2-C4-C5 -60°; C7-C8-C9-C10 13°; C9-C10-C11-C12 13°    0.002

### CC(C)c1cccc(/C=C\c2ccc(F)cc2)c1

conformer  shape                                                       energy above the lowest (eV)
1          C1-C2-C4-C5 -113°; C7-C8-C9-C10 142°; C9-C10-C11-C12 142°   0.000
2          C1-C2-C4-C5 117°; C7-C8-C9-C10 140°; C9-C10-C11-C12 139°    0.000
3          C1-C2-C4-C5 -151°; C7-C8-C9-C10 -145°; C9-C10-C11-C12 44°   0.017
4          C1-C2-C4-C5 -47°; C7-C8-C9-C10 -136°; C9-C10-C11-C12 -142°  0.022
5          C1-C2-C4-C5 -115°; C7-C8-C9-C10 43°; C9-C10-C11-C12 -145°   0.037

### C/C=C\c1cccc(-c2ccc(Cl)cc2)c1

conformer  shape                               energy above the lowest (eV)
1          C2-C3-C4-C5 143°; C7-C8-C9-C10 38°  0.000
2          C2-C3-C4-C5 -40°; C7-C8-C9-C10 38°  0.010

### C/C=C/c1cccc(-c2cccs2)c1

conformer  shape                               energy above the lowest (eV)
1          C2-C3-C4-C5 165°; C7-C8-C9-C10 27°  0.000
2          C2-C3-C4-C5 -15°; C7-C8-C9-C10 27°  0.004

### C/C=C\c1cccc(C(=O)O)c1

conformer  shape                                                     energy above the lowest (eV)
1          C2-C3-C4-C5 144°; C7-C8-C9-O10 -180°; C8-C9-O11-H21 180°  0.000
2          C2-C3-C4-C5 143°; C7-C8-C9-O10 0°; C8-C9-O11-H21 -180°    0.003
3          C2-C3-C4-C5 -40°; C7-C8-C9-O10 -179°; C8-C9-O11-H21 180°  0.009
4          C2-C3-C4-C5 143°; C7-C8-C9-O10 -160°; C8-C9-O11-H21 7°    0.252
5          C2-C3-C4-C5 140°; C7-C8-C9-O10 -20°; C8-C9-O11-H21 -7°    0.259